**Geometry, calculated (isolated molecules, Å, at the energy minimum)**

25
C8H14O3
H 0.047 0.805 1.608
H 1.411 -1.622 0.352
H -2.799 -0.098 -2.287
C 0.712 -1.169 1.062
O -1.316 1.116 -2.876
H 2.719 0.619 0.184
H 2.547 0.501 1.935
C 2.097 0.923 1.037
O 0.101 2.086 -0.670
C -1.835 0.390 -2.057
C -1.235 -1.447 -0.499
H -2.241 -1.853 -0.616
H 1.556 2.687 0.509
C -1.255 0.070 -0.707
C -0.669 -1.787 0.873
H -1.344 -1.403 1.643
C 0.698 0.345 0.856
O 2.116 2.324 1.204
C 0.132 0.671 -0.518
H 0.798 0.239 -1.277
H -1.931 0.515 0.035
H -0.621 -2.869 1.000
H 1.090 -1.391 2.061
H -0.168 2.253 -1.580
H -0.613 -1.905 -1.274

Structure: O=C[C@H]1CCC[C@@H](CO)[C@@H]1O